# Acidities, calculated (gas phase, 298.15 K, from a machine-learned potential, ±0.5 kcal/mol)

## NC(=O)C1CC(C(F)(F)F)C(=O)O1

| ion formed | atom | deprotonation enthalpy (kcal/mol) |
| --- | --- | --- |
| NC(=O)C1C[C-](C(F)(F)F)C(=O)O1 | C | 340.9 |
| [NH-]C(=O)C1CC(C(F)(F)F)C(=O)O1 | N | 341.7 |
| NC(=O)[C-]1CC(C(F)(F)F)C(=O)O1 | C | 359.0 |

## C=CC(SC=CO)c1ccncc1

| ion formed | atom | deprotonation enthalpy (kcal/mol) |
| --- | --- | --- |
| C=CC(SC=C[O-])c1ccncc1 | O | 339.5 |

## CC(=O)ONCO

| ion formed | atom | deprotonation enthalpy (kcal/mol) |
| --- | --- | --- |
| [CH2-]C(=O)ONCO | C | 358.2 |
| CC(=O)O[N-]CO | N | 361.4 |
| CC(=O)ONC[O-] | O | 361.8 |

## O=C(O)CC(=O)OO

| ion formed | atom | deprotonation enthalpy (kcal/mol) |
| --- | --- | --- |
| O=C([O-])CC(=O)OO | O | 320.4 |
| O=C(O)[CH-]C(=O)OO | C | 325.3 |
| O=C(O)CC(=O)O[O-] | O | 335.6 |

## O=CC1CCOC1

| ion formed | atom | deprotonation enthalpy (kcal/mol) |
| --- | --- | --- |
| O=C[C-]1CCOC1 | C | 359.9 |